Proton affinities (computed, gas phase, 298.15 K, machine-learned potential, ±0.5 kcal/mol)

O=[N+]([O-])c1ccncc1O

ion formed: atom | proton affinity (kcal/mol)
O=[N+]([O-])c1cc[nH+]cc1O: N | 210.0

COC(=O)CCC(Cl)c1ccc(F)cc1

COC(=[OH+])CCC(Cl)c1ccc(F)cc1: O | 203.5
C[OH+]C(=O)CCC(Cl)c1ccc(F)cc1: O | 185.9

C#CN1CCN(OC)CC1

C#CN1CC[NH+](OC)CC1: N | 216.3
C#C[NH+]1CCN(OC)CC1: N | 210.6

Nc1cccnc1C(F)(F)F

Nc1ccc[nH+]c1C(F)(F)F: N | 219.7
[NH3+]c1cccnc1C(F)(F)F: N | 199.9

CCc1cccc(C(=O)NCBr)c1

CCc1cccc(C(=[OH+])NCBr)c1: O | 212.5

FC(F)(F)CP

FC(F)(F)C[PH3+]: P | 191.5

CS(=O)(=O)C1CCN(S)C(=O)C1

CS(=O)(=O)C1CCN(S)C(=[OH+])C1: O | 218.2

Cc1cnnc(NCc2ccccc2)n1

Cc1cn[nH+]c(NCc2ccccc2)n1: N | 232.3
Cc1c[nH+]nc(NCc2ccccc2)n1: N | 223.9
Cc1cnnc(NCc2ccccc2)[nH+]1: N | 220.8
Cc1cnnc([NH2+]Cc2ccccc2)n1: N | 213.0